## Reaction thermochemistry, computed (gas phase, 298.15 K, machine-learned potential, ±2 kJ/mol)

reaction: reaction enthalpy (kJ/mol) | ΔG (kJ/mol)
C#Cc1ccc(N)o1 + [H][H] = C=Cc1ccc(N)o1: -183.8 | -146.2
C#Cc1ccc(S(C)(=O)=O)o1 + [H][H] = C=Cc1ccc(S(C)(=O)=O)o1: -188.9 | -151.2